## Isomers (computed, gas phase, 298.15 K, from a machine-learned potential, ±1.7 kJ/mol)

### C11H14ClNO2

| isomer | ΔH relative to the lowest isomer listed (kJ/mol) |
| --- | --- |
| CC(C)(C)N(C(=O)O)c1ccc(Cl)cc1 | 0 |
| CC[C@@H](Cl)CCc1ccc([N+](=O)[O-])cc1 | 299 |

### C20H25NO2S

| isomer | ΔH relative to the lowest isomer listed (kJ/mol) |
| --- | --- |
| O=S(=O)([C@H]1C[C@@H](Cc2ccc3ccccc3c2)C1)[C@@H]1CCCCN1 | 0 |
| O=S(=O)([C@H]1C[C@H](Cc2ccc3ccccc3c2)C1)[C@@H]1CCCCN1 | 5 |

### C7H11NO

| isomer | ΔH relative to the lowest isomer listed (kJ/mol) |
| --- | --- |
| CC(=O)C[C@@H](C)CC#N | 0 |
| C=CC/C=C/CC(N)=O | 56 |
| C=CCNC(=O)CC=C | 83 |
| C#CC[C@@H](C)CC(N)=O | 93 |
| CC#CCC(=O)NCC | 102 |
| N#CC[C@@H](O)CC1CC1 | 106 |
| C#CCNC(=O)CCC | 132 |
| C#CC[C@@H](N)CC(C)=O | 160 |
| CC#CC/N=C(\C)OC | 213 |
| C#CCC/N=C(\C)OC | 217 |
| C#CC/C(=N\CC)OC | 230 |
| C#CCC/C(=N\C)OC | 232 |